Calculated electron affinities of radicals (gas phase, 298.15 K, ±1.9 kJ/mol):

radical: anion, electron affinity (kJ/mol)
- CCCC=N[CH]C(=O)O: CCCC=N[CH-]C(=O)O, 192.6
- CCCC=NCC([O])=O: CCCC=NCC(=O)[O-], 347.9
- COC(=N)CCC[O]: COC(=N)CCC[O-], 229.3
- C1CC2CCC2[N]1: C1CC2CCC2[N-]1, 75.9
- O=CC1=NC=N[N]1: O=Cc1ncn[n-]1, 394.9
- [NH]S(=O)(=O)c1nnns1: [NH-]S(=O)(=O)c1nnns1, 416.2
- [C]#CCC=CC=CC: [C-]#CCC=CC=CC, 288.4
- C=CCC=C[N]CC=C: C=CCC=C[N-]CC=C, 134.4
- CSC=CCC[NH]: CSC=CCC[NH-], 88.9